Computed proton affinities (isolated molecules, 298.15 K, from a machine-learned potential, ±2 kJ/mol)

CN(C)c1cc(Cc2ccccc2)c(C#N)o1

| ion formed | atom | proton affinity (kJ/mol) |
| --- | --- | --- |
| CN(C)c1cc(Cc2ccccc2)c(C#[NH+])o1 | N | 907 |
| C[NH+](C)c1cc(Cc2ccccc2)c(C#N)o1 | N | 877 |

C=C=Cc1ccc(N)cc1

| ion formed | atom | proton affinity (kJ/mol) |
| --- | --- | --- |
| C=C=Cc1ccc([NH3+])cc1 | N | 888 |

COCN(C)C(=O)COC(C)=O

| ion formed | atom | proton affinity (kJ/mol) |
| --- | --- | --- |
| COCN(C)C(=[OH+])COC(C)=O | O | 917 |

CC(=O)Oc1ccnc(S)n1

| ion formed | atom | proton affinity (kJ/mol) |
| --- | --- | --- |
| CC(=O)Oc1cc[nH+]c(S)n1 | N | 910 |
| CC(=O)Oc1ccnc(S)[nH+]1 | N | 908 |
| CC(=O)Oc1ccnc([SH2+])n1 | S | 773 |

c1snc2c1NCCC2

| ion formed | atom | proton affinity (kJ/mol) |
| --- | --- | --- |
| c1s[nH+]c2c1NCCC2 | N | 925 |
| c1snc2c1[NH2+]CCC2 | N | 895 |

C=CCC(=NO)c1ccc(C#N)cc1

| ion formed | atom | proton affinity (kJ/mol) |
| --- | --- | --- |
| C=CCC(=[NH+]O)c1ccc(C#N)cc1 | N | 858 |
| C=CCC(=NO)c1ccc(C#[NH+])cc1 | N | 826 |
| C=CCC(=N[OH2+])c1ccc(C#N)cc1 | O | 769 |

COc1ccc(SC)nc1

| ion formed | atom | proton affinity (kJ/mol) |
| --- | --- | --- |
| COc1ccc(SC)[nH+]c1 | N | 946 |
| COc1ccc([SH+]C)nc1 | S | 856 |
| C[OH+]c1ccc(SC)nc1 | O | 771 |